Bonds broken and formed, calculated (isolated molecules, 298.15 K, bond dissociation enthalpies in kJ/mol, machine-learned potential, ±2 kJ/mol):

C1=C(c2ccco2)C1 + chloromethane (CCl) → methane (C) + ClC1C=C1c1ccco1; broken H-C in C1=C(c2ccco2)C1 413, C-Cl in chloromethane (CCl) 350; formed H-C in methane (C) 438, C-Cl in ClC1C=C1c1ccco1 364; ΔH 763 - 802 = -39 kJ/mol

O=NCCS + ammonia (N) → NCCN=O + hydrogen sulfide (S); broken C-S in O=NCCS 304, N-H in ammonia (N) 449; formed C-N in NCCN=O 354, S-H in hydrogen sulfide (S) 380; ΔH 753 - 734 = 19 kJ/mol

O=[N+]([O-])c1nc(C2CC2)c[nH]1 + hydrogen chloride (Cl) → O=[N+]([O-])c1nc(Cl)c[nH]1 + cyclopropane (C1CC1); broken C-C in O=[N+]([O-])c1nc(C2CC2)c[nH]1 498, Cl-H in hydrogen chloride (Cl) 431; formed C-Cl in O=[N+]([O-])c1nc(Cl)c[nH]1 416, C-H in cyclopropane (C1CC1) 455; ΔH 929 - 871 = 58 kJ/mol